**Calculated bond lengths and angles (gas phase, atoms numbered as in the SMILES, hydrogens last)**

CC1=C[C@@H]1C:

bond: length (Å)
C1-C2: 1.475
C2=C3: 1.296
C3-C4: 1.506
C4-C5: 1.512
C4-C2: 1.503

angle: value (degrees)
C1-C2-C3: 151.4
C1-C2-C4: 144.0
C3-C2-C4: 64.6
C2-C3-C4: 64.4
C3-C4-C5: 121.5
C3-C4-C2: 51.0
C5-C4-C2: 121.4

CC1=C[C@@H]1C1CCC1:

bond: length (Å)
C1-C2: 1.475
C2=C3: 1.296
C3-C4: 1.509
C4-C5: 1.502
C5-C6: 1.549
C6-C7: 1.544
C7-C8: 1.544
C4-C2: 1.505
C8-C5: 1.548

angle: value (degrees)
C1-C2-C3: 151.7
C1-C2-C4: 143.7
C3-C2-C4: 64.7
C2-C3-C4: 64.4
C3-C4-C5: 122.0
C3-C4-C2: 50.9
C5-C4-C2: 121.7
C4-C5-C6: 118.7
C4-C5-C8: 118.9
C6-C5-C8: 87.7
C5-C6-C7: 88.5
C6-C7-C8: 88.0
C7-C8-C5: 88.5

CC1=C[C@@H]1CC#N:

bond: length (Å)
C1-C2: 1.474
C2=C3: 1.296
C3-C4: 1.501
C4-C5: 1.522
C5-C6: 1.465
C6#N7: 1.156
C4-C2: 1.499

angle: value (degrees)
C1-C2-C3: 152.4
C1-C2-C4: 143.1
C3-C2-C4: 64.5
C2-C3-C4: 64.3
C3-C4-C5: 120.6
C3-C4-C2: 51.2
C5-C4-C2: 120.5
C4-C5-C6: 111.4
C5-C6-N7: 178.1

CC1=C[C@@H]1CC(=O)O:

bond: length (Å)
C1-C2: 1.473
C2=C3: 1.296
C3-C4: 1.505
C4-C5: 1.510
C5-C6: 1.506
C6=O7: 1.203
C6-O8: 1.351
C4-C2: 1.499

angle: value (degrees)
C1-C2-C3: 152.7
C1-C2-C4: 142.7
C3-C2-C4: 64.7
C2-C3-C4: 64.2
C3-C4-C5: 121.2
C3-C4-C2: 51.1
C5-C4-C2: 120.7
C4-C5-C6: 112.7
C5-C6-O7: 126.1
C5-C6-O8: 111.7
O7-C6-O8: 122.2

CC1=C[C@@H]1N(C)C:

bond: length (Å)
C1-C2: 1.474
C2=C3: 1.297
C3-C4: 1.492
C4-N5: 1.445
N5-C6: 1.452
N5-C7: 1.452
C4-C2: 1.491

angle: value (degrees)
C1-C2-C3: 151.6
C1-C2-C4: 144.1
C3-C2-C4: 64.2
C2-C3-C4: 64.2
C3-C4-N5: 120.1
C3-C4-C2: 51.6
N5-C4-C2: 119.7
C4-N5-C6: 110.5
C4-N5-C7: 110.1
C6-N5-C7: 110.4

CC1=C[C@@H]1P(C)C:

bond: length (Å)
C1-C2: 1.473
C2=C3: 1.291
C3-C4: 1.515
C4-P5: 1.826
P5-C6: 1.839
P5-C7: 1.840
C4-C2: 1.512

angle: value (degrees)
C1-C2-C3: 152.8
C1-C2-C4: 142.3
C3-C2-C4: 64.9
C2-C3-C4: 64.6
C3-C4-P5: 121.0
C3-C4-C2: 50.5
P5-C4-C2: 120.7
C4-P5-C6: 99.1
C4-P5-C7: 98.8
C6-P5-C7: 98.4